Electron affinities of radicals, computed (gas phase, 298.15 K, from a machine-learned potential, ±2 kJ/mol):

radical	anion	electron affinity (kJ/mol)
CS[C](N)C(=O)OCBr	CS[C-](N)C(=O)OCBr	175.2
CS[C](N)C(=O)OCC(=O)O	CS[C-](N)C(=O)OCC(=O)O	207.3
CSC(N)C(=O)O[CH]C(=O)O	CSC(N)C(=O)O[CH-]C(=O)O	208.2
CSC(N)C(=O)OCC([O])=O	CSC(N)C(=O)OCC(=O)[O-]	389.9
CS[C](N)C(=O)OCC(C)(C)C	CS[C-](N)C(=O)OCC(C)(C)C	137.1
CS[C](N)C(=O)OCC(C)C	CS[C-](N)C(=O)OCC(C)C	134.1
CS[C](N)C(=O)OCC1CC1	CS[C-](N)C(=O)OCC1CC1	130.8
CS[C](N)C(=O)OCC=O	CS[C-](N)C(=O)OCC=O	170.7
CSC(N)C(=O)O[CH]C=O	CSC(N)C(=O)O[CH-]C=O	222.9